Calculated binding of pairs of molecules (isolated molecules, best geometry found, against the relaxed molecules far apart, from a machine-learned potential, ±0.4 kJ/mol)

pair	binding energy (kJ/mol)	closest contact
C=NCCCO with CN(C)C	16.3	H···H 2.49 Å